## Bond lengths and angles (calculated, gas phase, atoms numbered as in the SMILES, hydrogens last)

### CC(=O)NCNC(=O)OCF

bond	length (Å)
C1-C2	1.505
C2=O3	1.220
C2-N4	1.364
N4-C5	1.443
C5-N6	1.445
N6-C7	1.353
C7=O8	1.207
C7-O9	1.366
O9-C10	1.394
C10-F11	1.368

angle	value (degrees)
C1-C2-O3	122.5
C1-C2-N4	116.4
O3-C2-N4	121.1
C2-N4-C5	118.6
N4-C5-N6	113.7
C5-N6-C7	118.0
N6-C7-O8	125.6
N6-C7-O9	110.1
O8-C7-O9	124.3
C7-O9-C10	114.9
O9-C10-F11	109.3

### S=C(NBr)Nc1ccccc1

bond	length (Å)
S1=C2	1.654
C2-N3	1.392
N3-Br4	1.890
C2-N5	1.343
N5-C6	1.415
C6:C7	1.391
C7:C8	1.390
C8:C9	1.390
C9:C10	1.391
C10:C11	1.388
C11:C6	1.394

angle	value (degrees)
S1-C2-N3	116.2
S1-C2-N5	128.6
N3-C2-N5	115.1
C2-N3-Br4	119.8
C2-N5-C6	128.2
N5-C6-C7	122.5
N5-C6-C11	117.2
C7-C6-C11	120.3
C6-C7-C8	119.2
C7-C8-C9	120.9
C8-C9-C10	119.6
C9-C10-C11	120.1
C10-C11-C6	120.0